## Enthalpies of homolysis of Cc1nonc1NB(O)O (calculated, isolated molecules, 298.15 K, from a machine-learned potential, ±0.5 kcal/mol)

bond: radicals formed | enthalpy of homolysis (kcal/mol)
- B-O: Cc1nonc1N[B]O + hydroxyl radical, [OH] | 151.1
- C-N: Cc1[c]non1 + [NH]B(O)O | 125.7
- O-H: Cc1nonc1NB([O])O + hydrogen atom, [H] | 123.1
- B-N: Cc1nonc1[NH] + O[B]O | 120.6
- C-C: methyl radical, [CH3] + OB(O)Nc1[c]non1 | 113.5
- N-H: Cc1nonc1[N]B(O)O + hydrogen atom, [H] | 106.8
- C-H: [CH2]c1nonc1NB(O)O + hydrogen atom, [H] | 92.8